## Reaction enthalpies from bond strengths (computed, isolated molecules, 298.15 K, bond dissociation enthalpies in kJ/mol, ±1.9 kJ/mol)

O=C1C=CCCC1 + methane, C -> CC1CCC=CC1=O + hydrogen, [H][H]: ΔH 44.4 kJ/mol
  broken: C-H in O=C1C=CCCC1 387.9, C-H in methane, C 438.0
  formed: C-C in CC1CCC=CC1=O 346.1, H-H in hydrogen, [H][H] 435.4

CCCCC(N)=O + water, O -> CCCC(O)C(N)=O + hydrogen, [H][H]: ΔH 72.5 kJ/mol
  broken: C-H in CCCCC(N)=O 394.3, O-H in water, O 496.4
  formed: C-O in CCCC(O)C(N)=O 382.8, H-H in hydrogen, [H][H] 435.4